Distorted molecules: calculated positions (Å) and forces (eV/Å, ±0.009); atoms in the order of the SMILES, hydrogens last

C#CC[SiH2]C[SiH3]

Energy above the relaxed shape: 0.141 eV

atom x y z Fx Fy Fz
C1 -0.722 -1.092 2.709 1.970 0.175 -1.452
C2 0.247 -0.929 1.972 -1.787 0.092 0.918
C3 1.281 -0.663 0.972 -1.344 -0.959 -0.078
Si4 0.624 -0.985 -0.777 0.971 0.383 -0.039
C5 -0.828 0.074 -1.082 -0.966 0.802 -0.340
Si6 -0.538 1.935 -1.048 0.211 -0.330 0.329
H7 -1.503 -1.323 3.374 -0.315 -0.024 0.295
H8 2.080 -1.327 1.175 1.059 -0.637 0.036
H9 1.639 0.325 1.054 0.421 1.241 0.111
H10 1.719 -0.648 -1.757 -0.299 -0.093 0.317
H11 0.304 -2.389 -0.934 -0.115 -0.531 0.025
H12 -1.302 -0.184 -2.042 0.184 0.045 0.194
H13 -1.588 -0.103 -0.315 0.031 -0.199 0.064
H14 0.431 2.280 -2.101 0.096 0.125 -0.010
H15 0.005 2.299 0.299 -0.064 -0.013 -0.355
H16 -1.770 2.715 -1.267 -0.052 -0.076 -0.015

Bond to hydrogen, length, relaxed length, force on H away from its neighbour:
C1–H7 1.051 1.061 0.426
C3–H8 1.059 1.091 1.206
C3–H9 1.054 1.092 1.315
Si4–H10 1.508 1.479 -0.444
Si4–H11 1.449 1.476 0.537
C5–H12 1.101 1.093 -0.259
C5–H13 1.094 1.093 0.056
Si6–H14 1.472 1.477 0.100
Si6–H15 1.497 1.479 -0.346
Si6–H16 1.475 1.477 0.005

C=C/C=C\N[C@@H](C=C)C(=O)O

Energy above the relaxed shape: 2.511 eV

atom x y z Fx Fy Fz
C1 1.953 -3.394 -1.643 3.030 -6.070 -4.990
C2 1.567 -2.289 -1.292 -4.047 1.785 12.350
C3 1.318 -1.015 -1.570 0.126 3.706 -3.738
C4 0.869 0.076 -0.921 -0.094 -0.297 0.793
N5 0.552 0.164 0.424 -0.027 -0.002 -0.309
C6 -0.368 1.199 0.844 0.012 0.056 0.010
C7 -1.697 1.159 0.131 -0.042 -0.046 -0.018
C8 -2.191 2.186 -0.556 0.001 -0.011 -0.001
C9 -0.615 1.005 2.325 0.003 -0.004 0.070
O10 -0.561 -0.056 2.889 0.004 0.006 -0.027
O11 -0.948 2.152 2.934 -0.007 0.014 -0.019
H12 2.055 -4.354 -1.160 -0.193 0.417 0.267
H13 2.243 -3.321 -2.682 0.478 -1.001 -0.711
H14 1.217 -2.455 0.064 0.722 0.539 -3.033
H15 1.582 -0.898 -2.611 -0.133 1.103 -0.569
H16 0.774 1.013 -1.456 0.034 -0.116 -0.051
H17 0.415 -0.703 0.920 0.090 -0.138 -0.017
H18 0.083 2.181 0.698 0.003 0.022 -0.004
H19 -2.231 0.216 0.185 0.021 0.024 0.001
H20 -3.138 2.115 -1.071 0.012 0.000 0.007
H21 -1.657 3.124 -0.619 0.001 0.020 0.000
H22 -1.143 1.932 3.854 0.004 -0.007 -0.011

Bond to hydrogen, length, relaxed length, force on H away from its neighbour:
C1–H12 1.079 1.079 -0.270
C1–H13 1.081 1.081 0.744
C2–H14 1.410 1.085 -3.159
C3–H15 1.080 1.080 0.635
C4–H16 1.083 1.083 -0.078
N5–H17 1.008 1.008 0.098
C6–H18 1.090 1.090 0.022
C7–H19 1.085 1.085 -0.031
C8–H20 1.080 1.080 -0.014
C8–H21 1.081 1.081 0.018
O11–H22 0.966 0.966 -0.010

O=C(/C=C(/O)c1cccs1)CS

Energy above the relaxed shape: 0.394 eV

atom x y z Fx Fy Fz
O1 1.476 -0.952 0.435 0.006 -0.011 0.015
C2 1.686 -0.033 -0.339 -0.007 0.013 -0.010
C3 0.669 0.750 -1.038 0.030 0.006 -0.018
C4 -0.633 0.893 -0.708 0.018 -0.054 0.004
O5 -1.321 1.834 -1.415 0.020 0.009 0.011
C6 -1.393 0.229 0.347 0.382 0.030 -0.391
C7 -1.365 -1.071 0.783 0.500 -0.147 -0.419
C8 -2.321 -1.329 1.797 1.955 -2.282 -1.093
C9 -2.984 -0.235 2.042 -5.306 1.901 4.508
S10 -2.603 1.136 1.195 0.563 0.612 -0.760
C11 3.119 0.354 -0.656 0.011 0.017 0.003
S12 3.593 -0.271 -2.292 -0.004 -0.005 -0.011
H13 1.011 1.361 -1.863 0.002 0.002 0.000
H14 -2.263 1.722 -1.257 -0.022 -0.015 -0.006
H15 -0.677 -1.799 0.390 0.019 0.045 -0.041
H16 -2.453 -2.289 2.269 -0.085 0.102 0.049
H17 -3.839 -0.136 2.855 1.924 -0.212 -1.842
H18 3.774 -0.049 0.110 -0.006 -0.002 0.004
H19 3.237 1.435 -0.716 -0.003 -0.011 -0.001
H20 3.363 -1.559 -2.014 0.002 0.001 0.001

Bond to hydrogen, length, relaxed length, force on H away from its neighbour:
C3–H13 1.082 1.082 0.002
O5–H14 0.962 0.962 0.022
C7–H15 1.076 1.076 -0.003
C8–H16 1.078 1.078 -0.059
C9–H17 1.184 1.077 -2.672
C11–H18 1.085 1.085 0.000
C11–H19 1.089 1.089 -0.011
S12–H20 1.338 1.338 -0.001